**Computed electron affinities of radicals (gas phase, 298.15 K, machine-learned potential, ±1.8 kJ/mol)**

| radical | anion | electron affinity (kJ/mol) |
| --- | --- | --- |
| N#C[C]1CCCC1F | N#C[C-]1CCCC1F | 183.4 |
| [O]c1ccsc1 | [O-]c1ccsc1 | 192.3 |
| [CH2]C(=O)C(C)Cl | [CH2-]C(=O)C(C)Cl | 211.1 |
| C[C](Cl)C(C)=O | CC(=O)[C-](C)Cl | 171.3 |
| [CH2]C(=O)C1C=C1 | [CH2-]C(=O)C1C=C1 | 168.6 |
| CC1CCCC([NH])N1 | CC1CCCC([NH-])N1 | 103.8 |
| CC1CCCC(N)[N]1 | CC1CCCC(N)[N-]1 | 104.0 |
| S=C([N]Br)NCCl | S=C([N-]Br)NCCl | 334.4 |
| S=C([N]CCl)NBr | S=C([N-]CCl)NBr | 348.2 |